Bond lengths and angles of CS[C@@H]1C[C@@H]2CCC[C@H]3CC[C@@H]3[C@@H]2N[C@H]1C(N)=O (calculated, gas phase, atoms numbered as in the SMILES, hydrogens last)

bond: length (Å)
C1-S2: 1.800
S2-C3: 1.815
C3-C4: 1.520
C4-C5: 1.532
C5-C6: 1.539
C6-C7: 1.536
C7-C8: 1.530
C8-C9: 1.508
C9-C10: 1.543
C10-C11: 1.549
C11-C12: 1.545
C12-C13: 1.513
C13-N14: 1.467
N14-C15: 1.452
C15-C16: 1.539
C16-N17: 1.354
C16=O18: 1.218
C15-C3: 1.543
C13-C5: 1.554
C12-C9: 1.541
C1-H19: 1.088
C1-H20: 1.087
C1-H21: 1.087
C3-H22: 1.094
C4-H23: 1.091
C4-H24: 1.091
C5-H25: 1.096
C6-H26: 1.094
C6-H27: 1.093
C7-H28: 1.093
C7-H29: 1.092
C8-H30: 1.095
C8-H31: 1.093
C9-H32: 1.093
C10-H33: 1.091
C10-H34: 1.088
C11-H35: 1.090
C11-H36: 1.088
C12-H37: 1.094
C13-H38: 1.101
N14-H39: 1.014
C15-H40: 1.097
N17-H41: 1.007
N17-H42: 1.004

angle: value (degrees)
C1-S2-C3: 99.9
S2-C3-C4: 113.4
S2-C3-C15: 108.4
C4-C3-C15: 109.5
C3-C4-C5: 109.7
C4-C5-C6: 110.6
C4-C5-C13: 109.4
C6-C5-C13: 117.6
C5-C6-C7: 118.8
C6-C7-C8: 113.5
C7-C8-C9: 110.5
C8-C9-C10: 123.8
C8-C9-C12: 117.6
C10-C9-C12: 87.7